Computed bonds broken and formed (isolated molecules, 298.15 K, bond dissociation enthalpies in kJ/mol, machine-learned potential, ±2 kJ/mol):

C=CC(=O)OCCC(C)=O + methane, C → C=CC(C)=O + CC(=O)CCO; broken C-O in C=CC(=O)OCCC(C)=O 418.9, C-H in methane, C 438.0; formed C-C in C=CC(C)=O 353.5, O-H in CC(=O)CCO 450.6; ΔH 856.9 - 804.1 = 52.8 kJ/mol